**Geometry and vibrations, computed (isolated molecules, Å, at the energy minimum)**

C=Cn1cnnn1, C3H4N4:

11
C=Cn1cnnn1
H 2.0999 -0.0505 -2.1152
C 1.3393 0.3577 -1.4702
N -1.8120 0.0916 1.8032
H -0.8549 -1.7607 1.3545
N -0.2729 -0.0016 0.2836
C 0.7309 -0.4416 -0.6024
N -1.6038 1.3213 1.2549
C -0.9773 -0.7065 1.1861
H 1.0889 1.4042 -1.5418
H 0.9516 -1.4930 -0.5014
N -0.6897 1.2792 0.3488

Harmonic vibrations (cm^-1): 83, 227, 234, 494, 633, 680, 705, 734, 862, 930, 971, 978, 1022, 1036, 1112, 1195, 1254, 1327, 1353, 1391, 1469, 1523, 1707, 3182, 3222, 3286, 3287
Zero-point energy: 208.7 kJ/mol
Entropy at 298.15 K (vibrations below 60 cm^-1 counted as 60): 320.9 J/(mol K)
Rotational constants (GHz): 8.732, 2.232, 1.778

C=Cn1nc(Br)nc1N, C4H5BrN4:

14
C=Cn1nc(Br)nc1N
N 0.0379 0.4232 2.1646
N 1.9718 0.3797 0.7512
H -2.9272 -0.8047 -1.6211
C 0.6735 0.2715 0.9542
H -1.2765 -0.5825 -2.4564
Br 3.6965 0.0725 -1.4584
H -1.8898 -0.3613 0.5514
C -1.8735 -0.5881 -1.5584
H -0.8114 0.9637 2.1336
N 0.9506 -0.1973 -1.1994
N 0.0344 -0.0809 -0.1837
C 2.0668 0.0786 -0.5699
C -1.3282 -0.3460 -0.3705
H 0.6752 0.7715 2.8626

Harmonic vibrations (cm^-1): 90, 139, 155, 196, 246, 269, 349, 356, 389, 576, 635, 656, 686, 712, 761, 810, 912, 979, 1000, 1040, 1119, 1194, 1292, 1328, 1360, 1430, 1458, 1552, 1584, 1665, 1704, 3180, 3216, 3284, 3565, 3666
Zero-point energy: 260.5 kJ/mol
Entropy at 298.15 K (vibrations below 60 cm^-1 counted as 60): 388.8 J/(mol K)
Rotational constants (GHz): 2.396, 0.633, 0.501

C=Cn1nc(C(C)=O)nc1Cl, C6H6ClN3O:

17
C=Cn1nc(C(C)=O)nc1Cl
N -0.4871 0.3285 1.3283
C 1.2287 2.6429 1.5483
H 1.9313 3.4625 1.4432
H 1.4720 2.0391 2.4217
C -1.0775 -2.1619 -1.1581
H 0.1896 -1.7391 -2.7792
H -1.8361 -2.7737 -0.6973
O 2.0039 2.0177 -0.6279
C 1.2751 1.7946 0.3106
H 0.2186 3.0203 1.7022
C -1.0978 -0.7408 0.8893
C -0.5696 -2.3834 -2.3649
C 0.3486 0.6239 0.2874
N -0.6662 -1.0847 -0.3477
N 0.2741 -0.2009 -0.7430
Cl -2.2815 -1.6213 1.7245
H -0.9262 -3.2239 -2.9373

Harmonic vibrations (cm^-1): 40, 89, 126, 131, 133, 185, 199, 300, 323, 357, 430, 548, 555, 603, 622, 657, 721, 743, 750, 932, 966, 983, 1015, 1046, 1056, 1116, 1197, 1313, 1348, 1370, 1396, 1400, 1461, 1466, 1476, 1480, 1529, 1699, 1773, 3055, 3126, 3174, 3180, 3238, 3285
Zero-point energy: 314.6 kJ/mol
Entropy at 298.15 K (vibrations below 60 cm^-1 counted as 60): 427.9 J/(mol K)
Rotational constants (GHz): 1.485, 0.688, 0.472

C=Cn1nc(C(N)=O)nc1[C@@H](C)CC(=O)N[Si](C)(C)C, C12H21N5O2Si:

41
C=Cn1nc(C(N)=O)nc1[C@@H](C)CC(=O)N[Si](C)(C)C
H -1.2507 1.5099 2.5735
H 0.3649 1.8580 1.9674
O -1.5508 0.0937 -1.3369
C -0.3617 0.3488 -1.2127
Si -0.4370 1.6072 -3.6573
H 1.7628 1.7562 -4.7934
H -1.3991 3.6653 -2.6891
H 1.2966 1.2101 -1.9679
H -2.5452 2.3201 -2.6214
O 2.3295 -2.6103 5.8472
N 0.3247 1.0353 -2.1646
H -2.2710 3.1767 -4.1431
C -1.7892 2.8066 -3.2366
C -0.4459 -0.0180 1.2678
C -1.0875 0.1584 -4.6167
H 1.3399 0.4397 0.1333
H 0.6913 -1.1634 -0.1876
H 0.5947 2.8593 -5.5106
C 1.2035 -1.5775 4.0212
C -0.6966 -3.0557 1.5724
H -1.5713 0.4927 -5.5358
H -0.2022 -4.8574 2.5332
H -1.4300 -0.4147 1.0137
H -1.2969 -4.9698 1.0279
C 0.4143 -0.1236 0.0034
H -1.0398 2.0144 0.8935
H 1.3656 3.2783 -3.9859
N 2.4480 -0.3511 5.6204
C 0.9532 2.4506 -4.5648
H -0.2849 -0.5275 -4.8897
H -1.2133 -2.5380 0.7787
H 2.9933 -0.2526 6.4553
N 0.8956 -0.4257 3.3551
C -0.7288 -4.3754 1.7247
H -1.8199 -0.3867 -4.0228
H 2.1488 0.4489 5.0943
C -0.6019 1.4325 1.7036
N 0.0145 -2.1994 2.4351
C 2.0451 -1.5916 5.2540
C 0.1434 -0.8489 2.3587
N 0.6942 -2.6751 3.5029

Harmonic vibrations (cm^-1): 13, 17, 25, 46, 57, 67, 88, 93, 113, 132, 139, 150, 154, 162, 165, 175, 194, 197, 214, 235, 239, 242, 248, 270, 286, 312, 339, 395, 407, 453, 499, 532, 585, 594, 610, 633, 646, 660, 671, 684, 701, 706, 709, 729, 742, 760, 780, 809, 812, 827, 871, 873, 884, 906, 926, 930, 973, 988, 1021, 1054, 1065, 1093, 1104, 1143, 1155, 1198, 1265, 1287, 1289, 1291, 1294, 1298, 1326, 1347, 1375, 1376, 1393, 1418, 1436, 1454, 1456, 1463, 1464, 1469, 1472, 1475, 1478, 1482, 1499, 1506, 1543, 1563, 1618, 1701, 1725, 1782, 3028, 3032, 3033, 3038, 3047, 3070, 3090, 3111, 3112, 3113, 3114, 3127, 3130, 3132, 3134, 3179, 3221, 3283, 3603, 3611, 3750
Zero-point energy: 873.3 kJ/mol
Entropy at 298.15 K (vibrations below 60 cm^-1 counted as 60): 686.9 J/(mol K)
Rotational constants (GHz): 0.680, 0.117, 0.108